## Calculated isomers (isolated molecules, 298.15 K)

### C10H12BrN3O2 (±0.03 eV)

isomer	ΔH relative to the lowest isomer listed (eV)
C/C=C(\NC)c1nc(C)cc([N+](=O)[O-])c1Br	3.513
NNC[C@H]1Cc2c(Br)c(O)cc(C(N)=O)c21	1.067
CC(=O)Nc1cccn1C(=O)NC1(Br)CC1	0.000

### C6H11O6P (±0.01 eV)

isomer	ΔH relative to the lowest isomer listed (eV)
COP(=O)(OC)O/C=C/OC(C)=O	0.065
COP(=O)(OC)O/C=C\OC(C)=O	0.000

### C12H15FN4O5 (±0.014 eV)

isomer	ΔH relative to the lowest isomer listed (eV)
CO[C@]1(/C(C#N)=N\O)C[C@H](F)CO[C@]1(O)CCc1cnon1	0.140
CO[C@]1(/C(C#N)=N\O)C[C@H](F)CO[C@@]1(O)CCc1cnon1	0.134
CO[C@]1(/C(C#N)=N/O)C[C@@H](F)CO[C@@]1(O)CCc1cnon1	0.103
CO[C@]1(/C(C#N)=N/O)C[C@H](F)CO[C@@]1(O)CCc1cnon1	0.000

### C11H18N4O3 (±0.012 eV)

isomer	ΔH relative to the lowest isomer listed (eV)
CN(C)[C@H]1CC[C@H]1OC(=O)c1nc(CCO)n[nH]1	0.124
CN(C)[C@H]1CC[C@@H]1OC(=O)c1nc(CCO)n[nH]1	0.000

### C13H13N5 (±0.012 eV)

isomer	ΔH relative to the lowest isomer listed (eV)
Cc1cnc2c(c1)C[C@H](/C=C\c1ncncn1)N2	0.074
Cc1cnc2c(c1)C[C@H](/C=C/c1ncncn1)N2	0.000

### C7H15NO (±0.008 eV)

isomer	ΔH relative to the lowest isomer listed (eV)
CN(C)[C@H]1C[C@H]1CCO	0.043
CN(C)[C@H]1C[C@@H]1CCO	0.000

### C13H18BrN3O3S (±0.013 eV)

isomer	ΔH relative to the lowest isomer listed (eV)
C[C@](CBr)(C[N+](=O)[O-])c1cccc2c1O[C@@](C)(NN)SC2	0.040
C[C@](CBr)(C[N+](=O)[O-])c1cccc2c1O[C@](C)(NN)SC2	0.000

### C11H20N2O3SSi (±0.012 eV)

isomer	ΔH relative to the lowest isomer listed (eV)
C[Si](C)(CNO)[C@H]1C[C@H](O)[C@H](NO)c2sccc21	0.089
C[Si](C)(CNO)[C@H]1C[C@@H](O)[C@@H](NO)c2sccc21	0.069
C[Si](C)(CNO)[C@H]1C[C@H](O)[C@@H](NO)c2sccc21	0.064
C[Si](C)(CNO)[C@H]1C[C@@H](O)[C@H](NO)c2sccc21	0.000